# Reaction thermochemistry (computed, isolated molecules, 298.15 K, ±0.5 to 1.2 kcal/mol)

reaction	ΔH (kcal/mol)	ΔG (kcal/mol)
CC1CNCC(C=NCc2c(Br)cc(Br)cc2C(C)(C)C)C1 + ClCl (chlorine) = CC1CNCC(C=NCc2c(C(C)(C)C)cc(Br)c(Cl)c2Br)C1 + Cl (hydrogen chloride)	-23.6	-23.3
CC1CNCC(C=NCc2c(Br)cc(Br)cc2C(C)(C)C)C1 + O[N+](=O)[O-] (nitric acid) = CC1CNCC(C=NCc2c(Br)cc(Br)c([N+](=O)[O-])c2C(C)(C)C)C1 + O (water)	-14.7	-12.8
CC1CNCC(C=NCc2c(Br)cc(Br)cc2C(C)(C)C)C1 + ClCl (chlorine) = CC1CNCC(C=NCc2c(Br)cc(Br)c(Cl)c2C(C)(C)C)C1 + Cl (hydrogen chloride)	-11.7	-10.8
CC1CNCC(C=NCc2c(Br)cc(Br)cc2C(C)(C)C)C1 + Cl (hydrogen chloride) = CC1CNCC(C=NCc2c(Cl)cc(Br)cc2C(C)(C)C)C1 + Br (hydrogen bromide)	1.7	1.3
CC1CNCC(C=NCc2c(Br)cc(Br)cc2C(C)(C)C)C1 + ClCl (chlorine) = CC1CC(C=NCc2c(Br)cc(Br)cc2C(C)(C)C)CNC1Cl + Cl (hydrogen chloride)	-32.1	-31.3
CC1CNCC(C=NCc2c(Br)cc(Br)cc2C(C)(C)C)C1 + [H][H] (hydrogen) = CC1CNCC(CNCc2c(Br)cc(Br)cc2C(C)(C)C)C1	-19.0	-10.7
CC1CNCC(C=NCc2c(Br)cc(Br)cc2C(C)(C)C)C1 + O[N+](=O)[O-] (nitric acid) = CC1CNCC(C=NCc2c(C(C)(C)C)cc(Br)c([N+](=O)[O-])c2Br)C1 + O (water)	-19.1	-18.1
CC1CNCC(C=NCc2c(Br)cc(Br)cc2C(C)(C)C)C1 + C (methane) = CC (ethane) + CC1CNCC(C=NCc2c(Br)cc(Br)cc2C(C)C)C1	0.5	-1.8
CC1CNCC(Cl)C1 + O (water) = CC1CNCC(O)C1 + Cl (hydrogen chloride)	6.1	6.5
CC1CNCC(Cl)C1 + ClCl (chlorine) = CC1CC(Cl)CNC1Cl + Cl (hydrogen chloride)	-31.9	-31.2
CC1CNCC(Cl)C1 + ClCl (chlorine) = ClCC1CNCC(Cl)C1 + Cl (hydrogen chloride)	-28.2	-27.7
CC1CNCC(Cl)C1 = CC1CC=CNC1 + Cl (hydrogen chloride)	11.6	0.5
CC1CNCC(Cl)C1 = CC1C=CCNC1 + Cl (hydrogen chloride)	17.6	6.4